Bond strengths, computed (gas phase, 298.15 K, some bonds left out, ±0.02 eV):

NC(=O)CC(=O)OCS:

bond  radicals formed            bond dissociation enthalpy (eV)
C-N   [NH2] + O=[C]CC(=O)OCS     4.410
C-C   N[C]=O + [CH2]C(=O)OCS     3.629
C-C   [CH2]C(N)=O + O=[C]OCS     3.958
C-O   NC(=O)C[C]=O + [O]CS       4.352
C-O   NC(=O)CC([O])=O + [CH2]S   3.694
C-S   [CH2]OC(=O)CC(N)=O + [SH]  3.239
N-H   [NH]C(=O)CC(=O)OCS + [H]   4.968
C-H   NC(=O)[CH]C(=O)OCS + [H]   4.033
C-H   NC(=O)CC(=O)O[CH]S + [H]   4.212
S-H   NC(=O)CC(=O)OC[S] + [H]    3.805

NC(=O)COC(=O)CS:

bond  radicals formed            bond dissociation enthalpy (eV)
C-N   [NH2] + O=[C]COC(=O)CS     4.399
C-C   N[C]=O + [CH2]OC(=O)CS     3.782
C-O   [CH2]C(N)=O + [O]C(=O)CS   3.737
C-O   NC(=O)C[O] + O=[C]CS       4.263
C-C   NC(=O)CO[C]=O + [CH2]S     3.781
C-S   [CH2]C(=O)OCC(N)=O + [SH]  3.052
N-H   [NH]C(=O)COC(=O)CS + [H]   4.987
C-H   NC(=O)[CH]OC(=O)CS + [H]   4.099
C-H   NC(=O)COC(=O)[CH]S + [H]   3.710
S-H   NC(=O)COC(=O)C[S] + [H]    3.814

NCC(=O)OCBr:

bond  radicals formed         bond dissociation enthalpy (eV)
C-N   [NH2] + [CH2]C(=O)OCBr  3.569
C-C   [CH2]N + O=[C]OCBr      3.814
C-O   NC[C]=O + [O]CBr        4.160
C-Br  [CH2]OC(=O)CN + [Br]    2.953
N-H   [NH]CC(=O)OCBr + [H]    4.387
C-H   N[CH]C(=O)OCBr + [H]    3.454
C-H   NCC(=O)O[CH]Br + [H]    4.319

NCC(=O)OCC(=O)O:

bond  radicals formed             bond dissociation enthalpy (eV)
C-N   [NH2] + [CH2]C(=O)OCC(=O)O  3.586
C-C   [CH2]N + O=[C]OCC(=O)O      3.845
C-O   NC[C]=O + [O]CC(=O)O        4.363
C-C   [CH2]OC(=O)CN + O=[C]O      3.901
C-O   NCC(=O)OC[C]=O + [OH]       4.740
N-H   [NH]CC(=O)OCC(=O)O + [H]    4.375
C-H   N[CH]C(=O)OCC(=O)O + [H]    3.498
C-H   NCC(=O)O[CH]C(=O)O + [H]    4.094
O-H   NCC(=O)OCC([O])=O + [H]     4.836